# Geometry, computed (isolated molecules, Å, at the energy minimum)

## CSc1c(C#N)cccc1C(C)C, C11H13NS

Rotational constants (GHz): 1.014, 0.587, 0.425

26
CSc1c(C#N)cccc1C(C)C
H -0.275 2.962 -0.883
C 1.741 -1.977 -1.141
H 2.342 -2.101 -2.042
C -1.697 -1.377 1.495
C -0.079 -0.887 -2.497
H -0.716 -0.010 -2.609
H -0.725 -1.763 -2.422
H -2.415 -2.143 1.752
H -1.032 -2.386 -0.262
C -0.471 1.846 2.828
H 0.984 4.042 -0.251
C 0.180 0.588 0.804
S 1.390 1.838 0.458
H 1.460 0.120 -1.418
C -1.554 -0.259 2.303
C 0.831 -0.757 -1.277
H 0.520 -0.993 -3.401
H -0.322 3.513 0.819
C 0.317 3.218 -0.008
C 0.027 -0.541 -0.014
H 2.416 -1.872 -0.292
N -0.406 2.760 3.536
H 1.159 -2.888 -0.999
C -0.613 0.709 1.963
H -2.149 -0.132 3.196
C -0.913 -1.509 0.360

## CSc1cccc(C(C)(C)C)c1N(C)C, C13H21NS

Rotational constants (GHz): 0.850, 0.424, 0.336

36
CSc1cccc(C(C)(C)C)c1N(C)C
H -0.511 0.546 -2.679
C 0.443 0.991 -2.403
H 1.104 -3.687 -0.378
C -1.198 -1.656 1.045
H -0.044 2.270 0.878
H 3.485 -2.823 -0.010
C 0.260 -0.382 -0.393
N 0.636 0.872 -0.967
C 0.565 -2.787 -0.116
H -0.300 1.440 2.423
H -0.815 -3.760 1.202
C -1.672 0.825 0.853
H 2.773 0.956 -1.016
H -2.926 0.703 -0.919
C 0.957 -1.572 -0.678
H -1.421 2.698 1.895
C 1.909 1.417 -0.525
C -2.812 0.486 1.819
H -1.569 1.831 -1.076
H 1.924 2.487 -0.742
H -2.970 2.264 -0.095
C -0.796 1.872 1.551
C -0.506 -2.825 0.756
H 3.736 -1.064 0.129
H 0.414 2.051 -2.666
C -0.851 -0.422 0.488
H -2.445 0.083 2.762
C -2.318 1.442 -0.394
H -3.518 -0.224 1.386
H 1.235 0.514 -2.990
H -3.360 1.402 2.042
C 3.665 -1.903 -0.560
H 2.006 1.288 0.552
H -2.035 -1.721 1.721
H 4.595 -1.994 -1.118
S 2.358 -1.615 -1.774

## CSc1cccc(C(C)=O)c1SC, C10H12OS2

Rotational constants (GHz): 0.983, 0.491, 0.370

25
CSc1cccc(C(C)=O)c1SC
H -1.777 -0.713 -3.660
H 1.237 -3.582 1.105
C -0.213 -0.006 -1.247
H -0.154 -3.025 0.151
C 0.369 -0.171 0.023
H -1.329 2.222 1.738
C -0.724 -0.574 -3.897
H 2.571 1.012 1.992
C -1.581 1.776 -0.350
C 0.574 0.433 2.448
H -0.534 0.455 -4.192
C -1.187 0.980 -1.420
C 0.573 -2.743 0.907
C -1.015 1.609 0.905
O 0.047 -0.303 3.253
H 2.189 0.966 3.737
H 1.587 2.287 2.698
C -0.036 0.635 1.085
H -0.458 -1.232 -4.721
C 1.817 1.222 2.750
S 1.617 -1.401 0.287
H -1.645 1.134 -2.384
H 0.081 -2.436 1.827
S 0.331 -1.077 -2.530
H -2.339 2.531 -0.505

## CSc1cccc(C2CC2)c1Cl, C10H11ClS

Rotational constants (GHz): 1.243, 0.533, 0.400

23
CSc1cccc(C2CC2)c1Cl
H -0.115 -0.835 2.564
H 2.691 2.540 1.089
H -1.106 -2.864 1.558
C 0.809 1.376 1.295
C -0.780 -2.050 0.927
C -0.220 -0.911 1.491
C 0.208 0.153 0.700
C -1.999 -0.091 -3.385
H -1.382 -3.007 -0.903
H 0.243 2.281 1.119
H -2.189 -0.167 -4.453
C -0.937 -2.134 -0.448
H 2.891 0.738 0.899
C 2.304 1.554 1.293
H -1.676 0.919 -3.148
S -0.694 -1.287 -3.026
Cl 0.593 1.352 -1.679
H 1.707 0.355 3.056
H 1.464 2.144 3.269
H -2.905 -0.340 -2.839
C -0.530 -1.087 -1.278
C 1.574 1.317 2.585
C 0.047 0.043 -0.687

## CSc1cccc(Cc2ccccc2)c1C(C)=O, C16H16OS

Rotational constants (GHz): 0.690, 0.275, 0.236

34
CSc1cccc(Cc2ccccc2)c1C(C)=O
C 0.412 -3.332 -0.302
H -1.535 -4.228 -0.334
H -2.247 0.235 -1.587
C 1.283 0.263 0.560
H -0.749 4.675 -0.023
H 4.409 -2.315 1.640
H -1.389 4.353 -2.393
C -1.870 2.275 -2.133
H -2.661 -0.047 1.258
H 2.524 1.723 -0.368
C -1.573 1.383 0.097
H -2.680 -2.189 0.461
H 0.937 -4.226 -0.609
H 2.160 0.309 -1.399
C 1.140 -2.168 -0.055
C -1.152 2.641 0.524
C -1.609 -2.179 0.304
S 2.911 -2.205 -0.180
C -1.932 1.212 -1.241
C 0.484 -0.998 0.338
H -2.148 2.127 -3.167
H -0.850 2.777 1.554
H 2.944 -1.425 2.109
C -1.444 3.527 -1.698
H 0.915 1.524 -1.098
C 1.767 1.000 -0.658
H -1.184 0.533 2.010
C -1.087 3.708 -0.367
C 3.323 -2.296 1.581
C -0.901 -1.007 0.559
H 2.920 -3.209 2.012
C -0.965 -3.330 -0.139
O 1.470 0.672 1.688
C -1.622 0.221 1.061

## Cc1c(O)cccc1N(C)C, C9H13NO

Rotational constants (GHz): 1.839, 0.902, 0.651

24
Cc1c(O)cccc1N(C)C
H 2.414 0.095 0.254
C 2.057 0.419 -0.721
C -1.400 1.696 -1.616
N 0.359 -0.848 1.247
C 0.567 0.592 -0.693
C -0.248 0.006 0.292
H -1.835 2.346 -2.364
C -2.183 1.136 -0.618
O 0.783 1.964 -2.589
H 1.429 -2.631 1.419
H 0.261 2.549 -3.142
C -1.616 0.292 0.329
H 0.261 -1.565 3.184
H -3.242 1.347 -0.584
H -2.244 -0.150 1.087
H -0.048 -2.770 0.443
H 2.367 -0.315 -1.467
H -1.280 -1.690 2.328
C -0.389 -1.063 2.469
H -0.696 -0.108 2.890
C 0.802 -2.119 0.690
H 1.383 -1.959 -0.213
C -0.038 1.417 -1.640
H 2.535 1.359 -0.987